Relaxed molecules, calculated positions (Å). Atoms in no particular order

atom x y z
H1 -0.974 -0.588 -3.718
H2 1.270 1.389 -1.475
C3 0.704 0.651 0.385
O4 -0.941 -1.024 0.919
C5 -0.273 -0.092 -1.785
C6 0.617 0.697 -0.956
C7 0.546 0.912 -3.848
C8 -0.300 0.013 -3.128
O9 0.232 -0.017 2.546
H10 -0.116 -0.540 4.459
H11 -0.315 -1.875 3.289
H12 1.408 1.292 0.894
C13 -0.492 -0.821 3.483
C14 -0.102 -0.226 1.262
N15 1.229 1.640 -4.437
H16 -1.558 -0.619 3.407
H17 -0.936 -0.790 -1.298

SMILES: COC(=O)/C=C\C=C/C#N

---

atom x y z
H1 1.851 1.029 -1.328
H2 -1.150 -1.788 -0.289
C3 1.074 1.093 -0.570
H4 0.635 2.091 -0.572
H5 -2.096 -1.005 1.042
Br6 0.213 -1.597 1.780
O7 -0.961 0.230 0.001
O8 0.118 0.126 -0.968
H9 1.480 0.855 0.411
C10 -1.162 -1.035 0.492

SMILES: COOCBr